Isomers, calculated (gas phase, 298.15 K, machine-learned potential, ±0.2 kcal/mol)

**C6H10OS**

isomer: relative enthalpy (kcal/mol)
O=C[C@H]1CCC[C@H]1S: 1.0
O=C[C@H]1CCC[C@@H]1S: 0.0

**C14H26N2**

C1CC[C@H]2[C@H]3CCCCN[C@H]3CN[C@H]2CC1: 4.6
C1CC[C@H]2[C@H]3CCCCN[C@@H]3CN[C@@H]2CC1: 4.2
C1CC[C@H]2[C@@H]3CCCCN[C@H]3CN[C@H]2CC1: 1.5
C1CC[C@H]2[C@H]3CCCCN[C@@H]3CN[C@H]2CC1: 0.0